Calculated proton affinities of C=CC=C(C(=O)OC(C)=O)c1ccncc1 (gas phase, 298.15 K, ±3 kJ/mol)

ion formed	atom	proton affinity (kJ/mol)
C=CC=C(C(=O)OC(C)=O)c1cc[nH+]cc1	N	942
C=CC=C(C(=[OH+])OC(C)=O)c1ccncc1	O	866
C=CC=C(C(=O)OC(C)=[OH+])c1ccncc1	O	854